Relaxed molecules: calculated positions (Å); atoms in no particular order

atom x y z
C1 -1.331 1.252 -0.552
C2 1.574 -0.207 1.404
N3 0.556 -0.745 3.467
H4 2.163 -0.204 -1.257
H5 -1.180 1.716 -3.933
H6 0.750 -2.541 0.732
H7 2.485 -0.672 1.023
H8 -2.149 2.653 -2.794
C9 1.181 0.205 -1.053
H10 -0.916 0.859 1.514
C11 -0.546 0.803 0.498
C12 0.391 0.663 -2.105
H13 0.766 0.606 -3.120
H14 0.742 -3.229 2.381
H15 -0.704 -2.437 1.757
C16 -1.742 1.664 -3.002
H17 1.857 0.616 2.058
C18 0.386 -2.420 1.748
O19 -0.114 -1.548 4.107
H20 -2.312 1.661 -0.347
H21 -2.585 0.990 -3.157
C22 -0.875 1.189 -1.873
C23 0.723 0.273 0.256
N24 0.872 -1.151 2.248

Bonds of each atom but hydrogen, with their lengths:
C1: C11 1.386, H20 1.082, C22 1.399
C2: H7 1.091, H17 1.089, C23 1.507, N24 1.448
N3: O19 1.226, N24 1.323
C9: H4 1.083, C12 1.393, C23 1.388
C11: C1 1.386, H10 1.083, C23 1.396
C12: C9 1.393, H13 1.084, C22 1.390
C16: H5 1.089, H8 1.090, H21 1.090, C22 1.501
C18: H6 1.086, H14 1.087, H15 1.090, N24 1.448
O19: N3 1.226
C22: C1 1.399, C12 1.390, C16 1.501
C23: C2 1.507, C9 1.388, C11 1.396
N24: C2 1.448, N3 1.323, C18 1.448

Double bond: N3=O19
Aromatic bonds: C1:C11, C1:C22, C9:C12, C9:C23, C11:C23, C12:C22

SMILES: Cc1ccc(CN(C)N=O)cc1

Atoms in the order of the SMILES: C16, C22, C1, C11, C23, C2, N24, C18, N3, O19, C9, C12


atom x y z
C1 -0.094 0.761 -0.243
C2 -1.085 -2.972 -0.459
C3 0.891 1.559 0.190
N4 1.031 -3.945 0.736
H5 0.255 3.331 1.890
C6 -1.055 -1.473 -0.563
C7 0.092 -3.528 0.207
H8 0.796 -1.127 0.365
H9 1.720 3.404 -0.495
H10 -1.157 -3.419 -1.451
O11 0.954 3.684 1.336
C12 -0.070 -0.685 -0.116
H13 -0.044 3.359 -0.464
H14 -1.970 -3.295 0.091
H15 -0.963 1.202 -0.721
H16 -1.919 -1.031 -1.046
C17 0.859 3.046 0.067
H18 1.761 1.130 0.676

Bonds of each atom but hydrogen, with their lengths:
C1: C3 1.340, C12 1.452, H15 1.085
C2: C6 1.503, C7 1.462, H10 1.090, H14 1.091
C3: C1 1.340, C17 1.492, H18 1.085
N4: C7 1.156
C6: C2 1.503, C12 1.338, H16 1.084
C7: C2 1.462, N4 1.156
O11: H5 0.959, C17 1.424
C12: C1 1.452, C6 1.338, H8 1.085
C17: C3 1.492, H9 1.089, O11 1.424, H13 1.093

Double bonds: C1=C3, C6=C12
Triple bond: N4#C7

C6=C12 E: C2 and C1 on opposite sides
C1=C3 E: C12 and C17 on opposite sides

SMILES: N#CC/C=C/C=C/CO

Atoms in the order of the SMILES: N4, C7, C2, C6, C12, C1, C3, C17, O11


atom x y z
O1 5.547 2.411 0.707
H2 -2.819 -0.058 -0.825
C3 1.811 0.848 0.140
C4 -2.510 -2.101 -0.041
O5 5.250 3.867 -0.868
H6 1.452 0.028 0.744
H7 3.130 3.826 -1.954
O8 -2.112 -1.998 2.528
S9 -3.296 -1.816 1.636
C10 -0.396 0.935 -1.094
H11 -3.513 -4.174 1.432
C12 1.465 2.499 -1.590
H13 -1.203 -2.867 1.098
H14 -5.033 -3.314 0.996
C15 0.997 1.419 -0.838
C16 -2.055 -0.772 -0.540
C17 3.525 2.411 -0.401
O18 -1.500 -3.023 0.178
H19 -3.276 -2.528 -0.690
C20 -0.770 -0.420 -0.614
C21 3.086 1.349 0.372
H22 -4.559 -3.481 2.707
N23 4.880 2.937 -0.169
C24 2.740 2.999 -1.382
H25 0.000 -1.124 -0.338
C26 -4.195 -3.367 1.690
H27 3.732 0.934 1.129
H28 0.812 2.934 -2.332
O29 -1.191 1.644 -1.682

Bonds of each atom but hydrogen, with their lengths:
O1: N23 1.220
C3: H6 1.080, C15 1.395, C21 1.389
C4: S9 1.874, C16 1.491, O18 1.385, H19 1.091
O5: N23 1.221
O8: S9 1.494
S9: C4 1.874, O8 1.494, C26 1.794
C10: C15 1.497, C20 1.485, O29 1.217
C12: C15 1.397, C24 1.385, H28 1.080
C15: C3 1.395, C10 1.497, C12 1.397
C16: H2 1.084, C4 1.491, C20 1.334
C17: C21 1.385, N23 1.472, C24 1.387
O18: C4 1.385, H13 0.979
C20: C10 1.485, C16 1.334, H25 1.079
C21: C3 1.389, C17 1.385, H27 1.078
N23: O1 1.220, O5 1.221, C17 1.472
C24: H7 1.079, C12 1.385, C17 1.387
C26: S9 1.794, H11 1.088, H14 1.089, H22 1.086
O29: C10 1.217

Double bonds: O5=N23, O8=S9, C10=O29, C16=C20
Aromatic bonds: C3:C15, C3:C21, C12:C15, C12:C24, C17:C21, C17:C24

C4 [C@H]: H19, O18, C16 anticlockwise seen from S9
C16=C20 E: C4 and C10 on opposite sides

SMILES: C[S@@](=O)[C@H](O)/C=C/C(=O)c1ccc([N+](=O)[O-])cc1

Atoms in the order of the SMILES: C26, S9, O8, C4, O18, C16, C20, C10, O29, C15, C3, C21, C17, N23, O5, O1, C24, C12